**Computed bond strengths of C=CS(=O)(=O)CCC(F)(F)F (isolated molecules, 298.15 K, machine-learned potential, ±0.02 eV)**

bond	radicals formed	bond dissociation enthalpy (eV)
C-S	C=C[S](=O)=O + [CH2]CC(F)(F)F	3.085
C-S	[CH]=C + O=[S](=O)CCC(F)(F)F	3.508
C-C	[CH2]S(=O)(=O)C=C + [CH2]C(F)(F)F	4.097
C-C	[CH2]CS(=O)(=O)C=C + F[C](F)F	4.308
C-H	C=CS(=O)(=O)[CH]CC(F)(F)F + [H]	4.369
C-H	C=CS(=O)(=O)C[CH]C(F)(F)F + [H]	4.412
C-H	[CH]=CS(=O)(=O)CCC(F)(F)F + [H]	4.826
C-H	C=[C]S(=O)(=O)CCC(F)(F)F + [H]	4.835
C-F	C=CS(=O)(=O)CC[C](F)F + [F]	5.525